Bond lengths and angles, calculated (isolated molecules, atoms numbered as in the SMILES, hydrogens last)

**C=CC/C=N\Cc1ccc(OC)cc1**

{"bond": "C1=C2", "length_angstrom": 1.332}
{"bond": "C2-C3", "length_angstrom": 1.503}
{"bond": "C3-C4", "length_angstrom": 1.510}
{"bond": "C4=N5", "length_angstrom": 1.271}
{"bond": "N5-C6", "length_angstrom": 1.467}
{"bond": "C6-C7", "length_angstrom": 1.508}
{"bond": "C7:C8", "length_angstrom": 1.400}
{"bond": "C8:C9", "length_angstrom": 1.382}
{"bond": "C9:C10", "length_angstrom": 1.398}
{"bond": "C10-O11", "length_angstrom": 1.360}
{"bond": "O11-C12", "length_angstrom": 1.414}
{"bond": "C10:C13", "length_angstrom": 1.390}
{"bond": "C13:C14", "length_angstrom": 1.397}
{"bond": "C14:C7", "length_angstrom": 1.386}
{"bond": "C1-H15", "length_angstrom": 1.080}
{"bond": "C1-H16", "length_angstrom": 1.082}
{"bond": "C2-H17", "length_angstrom": 1.085}
{"bond": "C3-H18", "length_angstrom": 1.089}
{"bond": "C3-H19", "length_angstrom": 1.091}
{"bond": "C4-H20", "length_angstrom": 1.089}
{"bond": "C6-H21", "length_angstrom": 1.093}
{"bond": "C6-H22", "length_angstrom": 1.090}
{"bond": "C8-H23", "length_angstrom": 1.082}
{"bond": "C9-H24", "length_angstrom": 1.081}
{"bond": "C12-H25", "length_angstrom": 1.091}
{"bond": "C12-H26", "length_angstrom": 1.085}
{"bond": "C12-H27", "length_angstrom": 1.091}
{"bond": "C13-H28", "length_angstrom": 1.079}
{"bond": "C14-H29", "length_angstrom": 1.083}

{"angle": "C1-C2-C3", "value_degrees": 123.9}
{"angle": "C2-C3-C4", "value_degrees": 109.8}
{"angle": "C3-C4-N5", "value_degrees": 129.3}
{"angle": "C4-N5-C6", "value_degrees": 118.6}
{"angle": "N5-C6-C7", "value_degrees": 112.2}
{"angle": "C6-C7-C8", "value_degrees": 120.5}
{"angle": "C6-C7-C14", "value_degrees": 121.3}
{"angle": "C8-C7-C14", "value_degrees": 118.2}
{"angle": "C7-C8-C9", "value_degrees": 121.0}
{"angle": "C8-C9-C10", "value_degrees": 120.2}
{"angle": "C9-C10-O11", "value_degrees": 115.7}
{"angle": "C9-C10-C13", "value_degrees": 119.7}
{"angle": "O11-C10-C13", "value_degrees": 124.6}
{"angle": "C10-O11-C12", "value_degrees": 116.8}

**C=CCC/N=C\C(F)F**

{"bond": "C1=C2", "length_angstrom": 1.332}
{"bond": "C2-C3", "length_angstrom": 1.497}
{"bond": "C3-C4", "length_angstrom": 1.533}
{"bond": "C4-N5", "length_angstrom": 1.454}
{"bond": "N5=C6", "length_angstrom": 1.266}
{"bond": "C6-C7", "length_angstrom": 1.512}
{"bond": "C7-F8", "length_angstrom": 1.361}
{"bond": "C7-F9", "length_angstrom": 1.356}
{"bond": "C1-H10", "length_angstrom": 1.080}
{"bond": "C1-H11", "length_angstrom": 1.082}
{"bond": "C2-H12", "length_angstrom": 1.086}
{"bond": "C3-H13", "length_angstrom": 1.091}
{"bond": "C3-H14", "length_angstrom": 1.090}
{"bond": "C4-H15", "length_angstrom": 1.089}
{"bond": "C4-H16", "length_angstrom": 1.094}
{"bond": "C6-H17", "length_angstrom": 1.087}
{"bond": "C7-H18", "length_angstrom": 1.087}

{"angle": "C1-C2-C3", "value_degrees": 124.4}
{"angle": "C2-C3-C4", "value_degrees": 112.0}
{"angle": "C3-C4-N5", "value_degrees": 109.0}
{"angle": "C4-N5-C6", "value_degrees": 120.3}
{"angle": "N5-C6-C7", "value_degrees": 126.9}
{"angle": "C6-C7-F8", "value_degrees": 110.4}
{"angle": "C6-C7-F9", "value_degrees": 108.4}
{"angle": "F8-C7-F9", "value_degrees": 107.3}